Conformers, calculated (gas phase, atoms numbered as in the SMILES, hydrogens last, ±0.1 kcal/mol):

Nc1ccc(/C=C/[C@@H]2C[C@H]2c2ccccc2)cc1

conformer,shape,ΔE (kcal/mol)
1,H19-N1-C2-C3 157°; C4-C5-C6-C7 -12°; C6-C7-C8-C9 -151°; C9-C10-C11-C12 29°,0.00
2,H19-N1-C2-C3 157°; C4-C5-C6-C7 2°; C6-C7-C8-C9 -147°; C9-C10-C11-C12 -53°,0.92
3,H19-N1-C2-C3 -26°; C4-C5-C6-C7 -15°; C6-C7-C8-C9 -148°; C9-C10-C11-C12 129°,0.97
4,H19-N1-C2-C3 156°; C4-C5-C6-C7 14°; C6-C7-C8-C9 26°; C9-C10-C11-C12 32°,1.48
5,H19-N1-C2-C3 157°; C4-C5-C6-C7 -7°; C6-C7-C8-C9 -21°; C9-C10-C11-C12 -31°,1.95

Nc1ccc(/C=C\[C@@H]2C[C@@H]2c2ccccc2)cc1

conformer,shape,ΔE (kcal/mol)
1,H19-N1-C2-C3 156°; C4-C5-C6-C7 37°; C6-C7-C8-C9 129°; C9-C10-C11-C12 -19°,0.00
2,H19-N1-C2-C3 -157°; C4-C5-C6-C7 36°; C6-C7-C8-C9 130°; C9-C10-C11-C12 -20°,0.19
3,H19-N1-C2-C3 -26°; C4-C5-C6-C7 -34°; C6-C7-C8-C9 -166°; C9-C10-C11-C12 42°,0.30
4,H19-N1-C2-C3 27°; C4-C5-C6-C7 147°; C6-C7-C8-C9 -164°; C9-C10-C11-C12 43°,0.32

Nc1ccc(/C=C\[C@@H]2C[C@H]2c2ccccc2)cc1

conformer,shape,ΔE (kcal/mol)
1,H19-N1-C2-C3 -155°; C4-C5-C6-C7 -33°; C6-C7-C8-C9 -174°; C9-C10-C11-C12 -153°,0.00
2,H19-N1-C2-C3 27°; C4-C5-C6-C7 150°; C6-C7-C8-C9 -174°; C9-C10-C11-C12 31°,0.00
3,H19-N1-C2-C3 27°; C4-C5-C6-C7 -151°; C6-C7-C8-C9 121°; C9-C10-C11-C12 34°,0.64

Nc1ccc(/C=C/[C@@H]2C[C@H]2c2ccncc2)cc1

conformer,shape,ΔE (kcal/mol)
1,H19-N1-C2-C3 -27°; C4-C5-C6-C7 -174°; C6-C7-C8-C9 -148°; C9-C10-C11-C12 -152°,0.00
2,H19-N1-C2-C3 -26°; C4-C5-C6-C7 -10°; C6-C7-C8-C9 -19°; C9-C10-C11-C12 31°,0.75
3,H19-N1-C2-C3 157°; C4-C5-C6-C7 -18°; C6-C7-C8-C9 -23°; C9-C10-C11-C12 32°,0.81
4,H19-N1-C2-C3 -156°; C4-C5-C6-C7 -14°; C6-C7-C8-C9 -25°; C9-C10-C11-C12 31°,0.81
5,H19-N1-C2-C3 26°; C4-C5-C6-C7 10°; C6-C7-C8-C9 93°; C9-C10-C11-C12 142°,2.51